Proton affinities, calculated (gas phase, 298.15 K, ±0.5 kcal/mol):

**COCC(O)C=CC1CC1**

ion formed: atom; proton affinity (kcal/mol)
COCC([OH2+])C=CC1CC1: O; 204.1
C[OH+]CC(O)C=CC1CC1: O; 202.9

**C=CC=C(C(=O)OC)C(=O)OC**

C=CC=C(C(=O)OC)C(=[OH+])OC: O; 218.9

**N#Cc1cc(CO)on1**

N#Cc1cc(CO)o[nH+]1: N; 193.4
[NH+]#Cc1cc(CO)on1: N; 185.0
N#Cc1cc(C[OH2+])on1: O; 170.8

**CC(=O)OC1CCC(=O)C(C(C)(C)C)C1**

CC(=O)OC1CCC(=[OH+])C(C(C)(C)C)C1: O; 202.2
CC(=[OH+])OC1CCC(=O)C(C(C)(C)C)C1: O; 198.2
CC(=O)[OH+]C1CCC(=O)C(C(C)(C)C)C1: O; 183.8